# Enthalpies of homolysis, computed (gas phase, 298.15 K, ±3 kJ/mol)

## CC(C)CC(N)C(=O)NCc1ccccc1

bond	radicals formed	enthalpy of homolysis (kJ/mol)
C-H	CC(C)CC(N)C(=O)NCc1cc[c]cc1 + hydrogen atom, [H]	472
C-H	CC(C)CC(N)C(=O)NCc1c[c]ccc1 + hydrogen atom, [H]	470
C-H	CC(C)CC(N)C(=O)NCc1[c]cccc1 + hydrogen atom, [H]	470
N-H	CC(C)CC(N)C(=O)[N]Cc1ccccc1 + hydrogen atom, [H]	456
C-H	[CH2]C(C)CC(N)C(=O)NCc1ccccc1 + hydrogen atom, [H]	425
N-H	CC(C)CC([NH])C(=O)NCc1ccccc1 + hydrogen atom, [H]	421
C-H	CC(C)[CH]C(N)C(=O)NCc1ccccc1 + hydrogen atom, [H]	416
C-N	CC(C)CC(N)[C]=O + [NH]Cc1ccccc1	412
C-H	C[C](C)CC(N)C(=O)NCc1ccccc1 + hydrogen atom, [H]	401
C-C	[CH2]NC(=O)C(N)CC(C)C + phenyl radical, [c]1ccccc1	401
C-C	isopropyl radical, C[CH]C + [CH2]C(N)C(=O)NCc1ccccc1	368
C-N	CC(C)CC(N)C([NH])=O + benzyl radical, [CH2]c1ccccc1	366
C-C	methyl radical, [CH3] + C[CH]CC(N)C(=O)NCc1ccccc1	365
C-C	CC(C)C[CH]N + O=[C]NCc1ccccc1	347
C-N	CC(C)C[CH]C(=O)NCc1ccccc1 + amino radical, [NH2]	344
C-H	CC(C)CC(N)C(=O)N[CH]c1ccccc1 + hydrogen atom, [H]	342
C-H	CC(C)C[C](N)C(=O)NCc1ccccc1 + hydrogen atom, [H]	341
C-C	[CH2]C(C)C + N[CH]C(=O)NCc1ccccc1	325

## CC(C)CNC(=O)C(CCN)C(=O)O

bond	radicals formed	enthalpy of homolysis (kJ/mol)
O-H	CC(C)CNC(=O)C(CCN)C([O])=O + hydrogen atom, [H]	468
C-O	CC(C)CNC(=O)C([C]=O)CCN + hydroxyl radical, [OH]	458
N-H	CC(C)C[N]C(=O)C(CCN)C(=O)O + hydrogen atom, [H]	456
C-N	CC(C)C[NH] + NCCC([C]=O)C(=O)O	427
N-H	CC(C)CNC(=O)C(CC[NH])C(=O)O + hydrogen atom, [H]	426
C-H	[CH2]C(C)CNC(=O)C(CCN)C(=O)O + hydrogen atom, [H]	425
C-H	CC(C)CNC(=O)C([CH]CN)C(=O)O + hydrogen atom, [H]	415
C-N	[CH2]C(C)C + [NH]C(=O)C(CCN)C(=O)O	412
C-H	CC(C)[CH]NC(=O)C(CCN)C(=O)O + hydrogen atom, [H]	409
C-H	C[C](C)CNC(=O)C(CCN)C(=O)O + hydrogen atom, [H]	406
C-H	CC(C)CNC(=O)C(C[CH]N)C(=O)O + hydrogen atom, [H]	394
C-C	CC(C)CNC(=O)[CH]CCN + O=[C]O	370
C-C	methyl radical, [CH3] + C[CH]CNC(=O)C(CCN)C(=O)O	368
C-N	[CH2]CC(C(=O)O)C(=O)NCC(C)C + amino radical, [NH2]	368
C-H	CC(C)CNC(=O)[C](CCN)C(=O)O + hydrogen atom, [H]	365
C-C	[CH2]C(C(=O)O)C(=O)NCC(C)C + [CH2]N	357
C-C	CC(C)CNC(=O)[CH]C(=O)O + [CH2]CN	351
C-C	CC(C)CN[C]=O + NCC[CH]C(=O)O	347
C-C	isopropyl radical, C[CH]C + [CH2]NC(=O)C(CCN)C(=O)O	340